Calculated proton affinities (isolated molecules, 298.15 K, ±0.02 eV)

**C#CN1CCN(C#N)CC1**

ion formed: atom, proton affinity (eV)
- C#CN1CCN(C#[NH+])CC1: N, 8.878
- C#C[NH+]1CCN(C#N)CC1: N, 8.667
- C#CN1CC[NH+](C#N)CC1: N, 8.216

**C#CN1CCN(C(=O)O)CC1**

- C#C[NH+]1CCN(C(=O)O)CC1: N, 8.924
- C#CN1CCN(C(O)=[OH+])CC1: O, 8.849

**C#CN1CCN(C(=O)OC)CC1**

- C#C[NH+]1CCN(C(=O)OC)CC1: N, 9.016
- C#CN1CCN(C(=[OH+])OC)CC1: O, 9.000
- C#CN1CCN(C(=O)[OH+]C)CC1: O, 7.840

**C#CN1CCN(C(C)(C)C)CC1**

- C#CN1CC[NH+](C(C)(C)C)CC1: N, 10.049
- C#C[NH+]1CCN(C(C)(C)C)CC1: N, 9.308